Calculated geometry (isolated molecules, Å, at the energy minimum)

31
C8H15N3O4S
C -1.6140 0.0201 1.0909
H -0.9989 0.0263 -1.6835
N 2.2294 -1.9008 -0.7318
O -2.9911 1.3049 2.8566
H -0.6789 -1.9359 1.5117
C 1.3568 1.1752 -2.2027
H 0.0894 -1.1880 -2.3624
H -0.0352 1.8770 -0.1197
O -0.5295 -1.6068 -0.5000
H 3.0625 1.9493 -1.4329
C -0.1111 0.1887 1.2294
H -2.1046 0.5312 0.2746
C 0.6053 1.0570 0.2091
H -4.7479 -0.3151 2.3038
C 1.0273 0.2443 -1.0226
H 2.3840 2.8876 -2.5922
H 3.0551 -2.3939 -0.4397
H 1.4853 1.5108 0.6552
H 0.2585 0.2130 2.2448
C -0.6876 -1.1245 0.7996
S -2.5710 -0.0228 2.5462
H -3.9358 -1.7796 2.4473
C 2.2991 -0.5480 -0.6908
N -3.9170 -0.8413 2.0757
N 2.1843 2.2997 -1.7954
O 3.3442 0.0365 -0.4510
C -0.1478 -0.6255 -1.4609
H 0.4113 1.5726 -2.5819
H 1.7952 0.5638 -3.0031
H 1.3345 -2.3567 -0.6666
O -1.8519 -0.8192 3.4921
SMILES: NC[C@]1(C(N)=O)CO[C@H]2[C@@H](C1)[C@@H]2S(N)(=O)=O